# Heats of reaction, calculated (gas phase, 298.15 K, ±3 kJ/mol)

reaction: heat of reaction (kJ/mol)
COC(=O)C(=O)C(=O)CF + hydroxylamine, NO = COC(=O)C(=NO)C(=O)CF + water, O: -73
COC(=O)C(=O)C(=O)CF + hydrogen, [H][H] = COC(=O)C(=O)C(O)CF: -111
COC(=O)C(=O)C(=O)CF + chlorine, ClCl = COC(=O)C(=O)C(=O)C(F)Cl + hydrogen chloride, Cl: -114
COC(=O)C(=O)C(=O)CF + methanol, CO = COC(=O)C(=O)C(O)(CF)OC: -71
COC(=O)C(=O)C(=O)CF + water, O = COC(=O)C(O)(O)C(=O)CF: -71
COC(=O)C(=O)C(=O)CF + water, O = methanol, CO + O=C(O)C(=O)C(=O)CF: 20
COC(=O)C(=O)C(=O)CF + hydrogen cyanide, C#N = COC(=O)C(=O)C(O)(C#N)CF: -71
COC(=O)C(=O)C(=O)CF + chlorine, ClCl = O=C(CF)C(=O)C(=O)OCCl + hydrogen chloride, Cl: -111